Electron affinities of radicals, calculated (gas phase, 298.15 K, machine-learned potential, ±0.5 kcal/mol)

| radical | anion | electron affinity (kcal/mol) |
| --- | --- | --- |
| [NH]CC1C(=O)NC1c1ccco1 | [NH-]CC1C(=O)NC1c1ccco1 | 30.8 |
| O=C([CH]F)CCF | O=C([CH-]F)CCF | 46.0 |
| NC[C]1C(=O)NC1c1ccco1 | NC[C-]1C(=O)NC1c1ccco1 | 47.0 |
| [CH2]C(=O)CCOC=C | C=COCCC([CH2-])=O | 47.5 |
| CC(=O)[C]1CCC1(CC(C)(C)C)C(F)(F)F | CC(=O)[C-]1CCC1(CC(C)(C)C)C(F)(F)F | 48.8 |
| C=COC[CH]C(C)=O | C=COC[CH-]C(C)=O | 51.3 |
| [CH2]C(=O)Nc1ncc(C(=O)OC)cn1 | [CH2-]C(=O)Nc1ncc(C(=O)OC)cn1 | 51.6 |
| [CH2]C(=O)C1CCC1(CC(C)(C)C)C(F)(F)F | [CH2-]C(=O)C1CCC1(CC(C)(C)C)C(F)(F)F | 52.6 |
| O=C([CH]CF)CF | O=C([CH-]CF)CF | 56.8 |
| CN(CC([O])C[Si](C)(C)C)c1cccnc1 | CN(CC([O-])C[Si](C)(C)C)c1cccnc1 | 58.6 |
| [C]#CCCOCC(C)C | [C-]#CCCOCC(C)C | 69.4 |
| NCC1C(=O)[N]C1c1ccco1 | NCC1C(=O)[N-]C1c1ccco1 | 72.0 |
| [C]#Cc1cccc(C=CCC(F)(F)F)c1 | [C-]#Cc1cccc(C=CCC(F)(F)F)c1 | 77.6 |
| COC(=O)c1cnc([N]C(C)=O)nc1 | COC(=O)c1cnc([N-]C(C)=O)nc1 | 80.5 |
| C[Si](C)(C[N]C(=O)Nc1conn1)n1cnnn1 | C[Si](C)(C[N-]C(=O)Nc1conn1)n1cnnn1 | 82.0 |